**Conformers of COC(=O)n1c(F)nc2c1NC[C@@H]2S(=O)(=O)C1CC1, computed (isolated molecules, atoms numbered as in the SMILES, hydrogens last, machine-learned potential, ±0.4 kJ/mol)**

| conformer | shape | relative energy (kJ/mol) |
| --- | --- | --- |
| 1 | C1-O2-C3-O4 1°; O2-C3-N5-C6 16°; C12-C13-S14-O15 73°; C13-S14-C17-C18 -151° | 0.00 |
| 2 | C1-O2-C3-O4 2°; O2-C3-N5-C6 -167°; C12-C13-S14-O15 76°; C13-S14-C17-C18 -81° | 0.30 |
| 3 | C1-O2-C3-O4 1°; O2-C3-N5-C6 12°; C12-C13-S14-O15 73°; C13-S14-C17-C18 -149° | 1.45 |
| 4 | C1-O2-C3-O4 -1°; O2-C3-N5-C6 -12°; C12-C13-S14-O15 49°; C13-S14-C17-C18 -154° | 3.10 |
| 5 | C1-O2-C3-O4 -1°; O2-C3-N5-C6 -12°; C12-C13-S14-O15 161°; C13-S14-C17-C18 79° | 5.45 |